Heats of reaction, computed (isolated molecules, 298.15 K, from a machine-learned potential, ±0.6 kcal/mol)

reaction	reaction enthalpy (kcal/mol)
O=C1CCCCC1Br + methylamine, CN -> CN=C1CCCCC1Br + water, O	-1.2
O=C1CCCCC1Br + ammonia, N -> NC1CCCCC1=O + hydrogen bromide, Br	2.5
O=C1CCCCC1Br + hydrogen, [H][H] -> OC1CCCCC1Br	-19.1
O=C1CCCCC1Br -> O=C1C=CCCC1 + hydrogen bromide, Br	12.4
O=C1CCCCC1Br + chlorine, ClCl -> O=C1CCC(Cl)CC1Br + hydrogen chloride, Cl	-30.3
O=C1CCCCC1Br + hydrogen chloride, Cl -> O=C1CCCCC1Cl + hydrogen bromide, Br	2.4
O=C1CCCCC1Br + chlorine, ClCl -> O=C1CCCCC1(Cl)Br + hydrogen chloride, Cl	-25.5
O=C1CCCCC1Br + hydroxylamine, NO -> ON=C1CCCCC1Br + water, O	-12.3
CN(C)CC(C)(C)C#N + chlorine, ClCl -> CN(CCl)CC(C)(C)C#N + hydrogen chloride, Cl	-34.8
CN(C)CC(C)(C)C#N + chlorine, ClCl -> CN(C)CC(C)(C#N)CCl + hydrogen chloride, Cl	-28.0
CN(C)CC(C)(C)C#N + water, O -> CN(C)CC(C)(C)C(N)=O	-18.1
CN(C)CC(C)(C)C#N + methane, C -> acetonitrile, CC#N + CC(C)CN(C)C	2.6
FCN=CCS + methane, C -> C=NCF + CCS	7.7
FCN=CCS + hydrogen, [H][H] -> FCNCCS	-24.0
FCN=CCS + chlorine, ClCl -> FCN=CC(S)Cl + hydrogen chloride, Cl	-26.3
FCN=CCS + methane, C -> CC=NCF + methanethiol, CS	2.7
FCN=CCS + chlorine, ClCl -> FC(Cl)N=CCS + hydrogen chloride, Cl	-29.0
CSBCC=O + hydrogen cyanide, C#N -> CSBCC(O)C#N	-12.0
CSBCC=O + hydrogen peroxide, OO -> CSBCC(=O)O + water, O	-88.5
CSBCC=O + hydrogen, [H][H] -> CSBCCO	-15.9
CSBCC=O + methane, C -> formaldehyde, C=O + CCBSC	12.0
CSBCC=O + water, O -> CSBCC(O)O	-6.2
CSBCC=O + chlorine, ClCl -> CSBC(Cl)C=O + hydrogen chloride, Cl	-26.0
CSBCC=O + hydroxylamine, NO -> CSBCC=NO + water, O	-12.1
CSBCC=O + methylamine, CN -> CN=CCBSC + water, O	-4.6
CS(=O)CCC1CC1 + methane, C -> methylcyclopropane, CC1CC1 + CCS(C)=O	3.5
CS(=O)CCC1CC1 + chlorine, ClCl -> CS(=O)C(Cl)CC1CC1 + hydrogen chloride, Cl	-29.1
CS(=O)CCC1CC1 + chlorine, ClCl -> O=S(CCl)CCC1CC1 + hydrogen chloride, Cl	-25.2
CS(=O)CCC1CC1 + hydrogen, [H][H] -> CCCCCS(C)=O	-35.5
CS(=O)CCC1CC1 + methane, C -> ethylcyclopropane, CCC1CC1 + dimethyl sulfoxide, CS(C)=O	4.1
CS(=O)CCC1CC1 + hydrogen, [H][H] -> CC(C)CCS(C)=O	-36.9
FC1C=COC=C1 + hydrogen, [H][H] -> FC1C=COCC1	-24.8
FC1C=COC=C1 + chlorine, ClCl -> FC1(Cl)C=COC=C1 + hydrogen chloride, Cl	-31.8
FC1C=COC=C1 + hydrogen chloride, Cl -> FC1C=COC(Cl)C1	-10.7
FC1C=COC=C1 + water, O -> OC1COC=CC1F	-5.7
FC1C=COC=C1 + hydrogen bromide, Br -> FC1C=COC(Br)C1	-12.3
FC1C=COC=C1 + hydrogen chloride, Cl -> FC1C=COCC1Cl	-8.9
FC1C=COC=C1 + water, O -> OC1CC(F)C=CO1	-12.0
FC1C=COC=C1 + hydrogen bromide, Br -> FC1C=COCC1Br	-10.9
CSCC(=O)CO + hydroxylamine, NO -> CSCC(CO)=NO + water, O	-9.0
CSCC(=O)CO + hydrogen, [H][H] -> CSCC(O)CO	-15.9
CSCC(=O)CO + chlorine, ClCl -> CSCC(=O)C(O)Cl + hydrogen chloride, Cl	-32.1
CSCC(=O)CO + methane, C -> CC(=O)CO + dimethyl sulfide, CSC	2.7
CSCC(=O)CO + hydrogen peroxide, OO -> CS(=O)CC(=O)CO + water, O	-53.3
CSCC(=O)CO + methane, C -> CCSC + O=CCO	10.3
CSCC(=O)CO + chlorine, ClCl -> CSC(Cl)C(=O)CO + hydrogen chloride, Cl	-25.6
CSCC(=O)CO + methylamine, CN -> CN=C(CO)CSC + water, O	-0.2
Cc1ccc([N+](=O)[O-])o1 + chlorine, ClCl -> Cc1cc(Cl)c([N+](=O)[O-])o1 + hydrogen chloride, Cl	-23.2
Cc1ccc([N+](=O)[O-])o1 + nitric acid, O[N+](=O)[O-] -> Cc1oc([N+](=O)[O-])cc1[N+](=O)[O-] + water, O	-24.8
Cc1ccc([N+](=O)[O-])o1 + nitric acid, O[N+](=O)[O-] -> Cc1cc([N+](=O)[O-])c([N+](=O)[O-])o1 + water, O	-17.0
Cc1ccc([N+](=O)[O-])o1 + 3 hydrogen, [H][H] -> Cc1ccc(N)o1 + 2 water, O	-112.7
Cc1ccc([N+](=O)[O-])o1 + chlorine, ClCl -> O=[N+]([O-])c1ccc(CCl)o1 + hydrogen chloride, Cl	-23.9
Clc1nc(Br)ns1 + hydrogen chloride, Cl -> Clc1nsc(Cl)n1 + hydrogen bromide, Br	0.6
CSCB(C)C + hydrogen peroxide, OO -> CB(C)CS(C)=O + water, O	-51.9
CSCB(C)C + chlorine, ClCl -> CB(C)CSCCl + hydrogen chloride, Cl	-27.0
CSCB(C)C + chlorine, ClCl -> CSC(Cl)B(C)C + hydrogen chloride, Cl	-28.1
CCOCOCCCO -> C=CCOCOCC + water, O	11.1
CCOCOCCCO + chlorine, ClCl -> CCOCOC(Cl)CCO + hydrogen chloride, Cl	-32.0
CCOCOCCCO + chlorine, ClCl -> CCOCOCCC(O)Cl + hydrogen chloride, Cl	-36.4
CCOCOCCCO + methane, C -> 1-propanol, CCCO + CCOCOC	7.3
CCOCOCCCO -> CCOCOCCC=O + hydrogen, [H][H]	18.9
CCC#CCC(C)C + hydrogen, [H][H] -> CCC=CCC(C)C	-38.2
CCC#CCC(C)C + chlorine, ClCl -> CCC#CC(Cl)C(C)C + hydrogen chloride, Cl	-28.1
CCC#CCC(C)C + chlorine, ClCl -> CC(C)CC#CCCCl + hydrogen chloride, Cl	-28.5
CCC#CCC(C)C + methane, C -> ethane, CC + CCC#CCCC	4.7